Computed isomers (isolated molecules, 298.15 K, machine-learned potential, ±0.2 kcal/mol)

C8H12O2

| isomer | enthalpy above the lowest of these (kcal/mol) |
| --- | --- |
| C=C(C)/C=C\OC[C@@H]1CO1 | 2.0 |
| C=C(C)/C=C/OC[C@@H]1CO1 | 0.0 |

C9H12O

| isomer | enthalpy above the lowest of these (kcal/mol) |
| --- | --- |
| CC#CC/C=C/CC(C)=O | 0.0 |
| CC#CC/C=C\CC(C)=O | 1.1 |

C8H17N5O

| isomer | enthalpy above the lowest of these (kcal/mol) |
| --- | --- |
| NN[C@@]1(/C=N/O)CN[C@@H]2CNCC[C@@H]21 | 2.1 |
| NN[C@@]1(/C=N/O)CN[C@H]2CNCC[C@@H]21 | 2.2 |
| NN[C@@]1(/C=N\O)CN[C@@H]2CNCC[C@@H]21 | 0.0 |
| NN[C@@]1(/C=N/O)CN[C@H]2CNCC[C@H]21 | 2.1 |